# Acidities of C#CCC1C=CC(OC)C=C1 (calculated, isolated molecules, 298.15 K, ±0.02 eV)

ion formed: atom | deprotonation enthalpy (eV)
- [C-]#CCC1C=CC(OC)C=C1: C | 16.260